Conformers of CC(C)(C)N1CCN[C@H]1SC[C@H]1CCC[C@@H]2NCC[C@H]12 (calculated, isolated molecules, atoms numbered as in the SMILES, hydrogens last, machine-learned potential, ±0.1 kcal/mol)

conformer,shape,energy above the lowest (kcal/mol)
1,C1-C2-N5-C6 -171°; N8-C9-S10-C11 -57°; C9-S10-C11-C12 96°; S10-C11-C12-C13 70°; C11 on C12 equatorial; N17 on C16 axial; C19 on C20 equatorial,0.00
2,C1-C2-N5-C6 -170°; N8-C9-S10-C11 81°; C9-S10-C11-C12 148°; S10-C11-C12-C13 168°; C11 on C12 axial; N17 on C16 equatorial; C19 on C20 axial,0.57
3,C1-C2-N5-C6 -53°; N8-C9-S10-C11 -73°; C9-S10-C11-C12 180°; S10-C11-C12-C13 60°; C11 on C12 axial; N17 on C16 equatorial; C19 on C20 axial,1.85
4,C1-C2-N5-C6 -170°; N8-C9-S10-C11 -59°; C9-S10-C11-C12 98°; S10-C11-C12-C13 67°,2.78
5,C1-C2-N5-C6 65°; N8-C9-S10-C11 176°; C9-S10-C11-C12 -86°; S10-C11-C12-C13 171°; C11 on C12 axial; N17 on C16 equatorial; C19 on C20 axial,2.81